## Conformers, computed (gas phase, atoms numbered as in the SMILES, hydrogens last, ±0.4 kJ/mol)

### N#CC/C=C/C=C/C=O

conformer  shape                                                   energy above the lowest (kJ/mol)
1          C2-C3-C4-C5 0°; C4-C5-C6-C7 180°; C6-C7-C8-O9 180°      0.00
2          C2-C3-C4-C5 122°; C4-C5-C6-C7 -180°; C6-C7-C8-O9 -180°  3.61
3          C2-C3-C4-C5 0°; C4-C5-C6-C7 -180°; C6-C7-C8-O9 0°       5.89
4          C2-C3-C4-C5 123°; C4-C5-C6-C7 179°; C6-C7-C8-O9 -2°     10.71
5          C2-C3-C4-C5 -122°; C4-C5-C6-C7 28°; C6-C7-C8-O9 179°    15.93

### N#CC/C=C/C=C\C=O

conformer  shape                                                  energy above the lowest (kJ/mol)
1          C2-C3-C4-C5 0°; C4-C5-C6-C7 -180°; C6-C7-C8-O9 180°    0.00
2          C2-C3-C4-C5 124°; C4-C5-C6-C7 180°; C6-C7-C8-O9 3°     3.50
3          C2-C3-C4-C5 0°; C4-C5-C6-C7 -180°; C6-C7-C8-O9 0°      5.17
4          C2-C3-C4-C5 -2°; C4-C5-C6-C7 -45°; C6-C7-C8-O9 170°    11.71
5          C2-C3-C4-C5 -121°; C4-C5-C6-C7 44°; C6-C7-C8-O9 -171°  16.45

### O=C/C=C/C=C/B(O)O

conformer  shape                                                                                          energy above the lowest (kJ/mol)
1          O1-C2-C3-C4 180°; C3-C4-C5-C6 -180°; C5-C6-B7-O8 1°; C6-B7-O8-H15 -180°; C6-B7-O9-H16 0°       0.00
2          O1-C2-C3-C4 -180°; C3-C4-C5-C6 -179°; C5-C6-B7-O8 1°; C6-B7-O8-H15 -180°; C6-B7-O9-H16 -180°   8.85
3          O1-C2-C3-C4 1°; C3-C4-C5-C6 -180°; C5-C6-B7-O8 -178°; C6-B7-O8-H15 -180°; C6-B7-O9-H16 -180°   17.02
4          O1-C2-C3-C4 -179°; C3-C4-C5-C6 -21°; C5-C6-B7-O8 -178°; C6-B7-O8-H15 180°; C6-B7-O9-H16 -180°  21.15

### O=C/C=C/C=C\B(O)O

conformer  shape                                                                                         energy above the lowest (kJ/mol)
1          O1-C2-C3-C4 -180°; C3-C4-C5-C6 -179°; C5-C6-B7-O8 175°; C6-B7-O8-H15 0°; C6-B7-O9-H16 180°    0.00
2          O1-C2-C3-C4 -179°; C3-C4-C5-C6 -180°; C5-C6-B7-O8 0°; C6-B7-O8-H15 -180°; C6-B7-O9-H16 -180°  10.13
3          O1-C2-C3-C4 179°; C3-C4-C5-C6 177°; C5-C6-B7-O8 131°; C6-B7-O8-H15 -3°; C6-B7-O9-H16 -5°      14.42

### O=C/C=C\C=C/B(O)O

conformer  shape                                                                                          energy above the lowest (kJ/mol)
1          O1-C2-C3-C4 180°; C3-C4-C5-C6 -179°; C5-C6-B7-O8 173°; C6-B7-O8-H15 -1°; C6-B7-O9-H16 180°     0.00
2          O1-C2-C3-C4 -2°; C3-C4-C5-C6 180°; C5-C6-B7-O8 178°; C6-B7-O8-H15 0°; C6-B7-O9-H16 180°        2.89
3          O1-C2-C3-C4 180°; C3-C4-C5-C6 -180°; C5-C6-B7-O8 -179°; C6-B7-O8-H15 -180°; C6-B7-O9-H16 180°  9.97

### O=C/C=C\C=C\B(O)O

conformer  shape                                                                                        energy above the lowest (kJ/mol)
1          O1-C2-C3-C4 -179°; C3-C4-C5-C6 -180°; C5-C6-B7-O8 0°; C6-B7-O8-H15 180°; C6-B7-O9-H16 0°     0.00
2          O1-C2-C3-C4 -170°; C3-C4-C5-C6 42°; C5-C6-B7-O8 179°; C6-B7-O8-H15 0°; C6-B7-O9-H16 -180°    11.87
3          O1-C2-C3-C4 -1°; C3-C4-C5-C6 180°; C5-C6-B7-O8 180°; C6-B7-O8-H15 -179°; C6-B7-O9-H16 -180°  15.01
4          O1-C2-C3-C4 -25°; C3-C4-C5-C6 30°; C5-C6-B7-O8 176°; C6-B7-O8-H15 -1°; C6-B7-O9-H16 179°     23.49